Relaxed molecules, computed positions (Å). Atoms in no particular order

atom x y z
C1 -0.170 -1.210 0.723
H2 1.538 -1.664 -0.588
H3 0.271 2.242 -0.684
H4 1.447 -3.594 4.176
H5 0.545 2.874 -3.033
H6 2.843 -3.054 3.252
H7 -1.890 -0.272 1.730
C8 1.828 -2.792 3.548
C9 0.791 -0.905 -0.390
C10 -1.168 -0.115 0.937
O11 0.688 -3.701 1.654
C12 -0.257 1.305 -0.911
C13 -0.414 2.424 -3.252
H14 -0.683 -2.148 0.506
H15 -0.566 2.161 -4.288
C16 0.974 -2.711 2.306
N17 0.547 -1.464 1.970
C18 -1.603 2.906 -2.462
H19 -1.594 0.698 -2.542
H20 -1.952 1.756 0.424
C21 -1.196 1.008 0.218
H22 1.848 -1.863 4.114
H23 -1.431 3.674 -1.721
H24 -2.554 2.965 -2.966
H25 1.490 0.378 -1.888
C26 -1.021 1.548 -2.197
H27 0.926 -0.673 2.459
C28 0.762 0.222 -1.100

Bonds of each atom but hydrogen, with their lengths:
C1: C9 1.502, C10 1.497, H14 1.091, N17 1.461
C8: H4 1.088, H6 1.089, C16 1.509, H22 1.088
C9: C1 1.502, H2 1.083, C28 1.332
C10: C1 1.497, H7 1.084, C21 1.334
O11: C16 1.219
C12: H3 1.099, C21 1.498, C26 1.515, C28 1.499
C13: H5 1.082, H15 1.080, C18 1.507, C26 1.500
C16: C8 1.509, O11 1.219, N17 1.360
N17: C1 1.461, C16 1.360, H27 1.004
C18: C13 1.507, H23 1.081, H24 1.078, C26 1.501
C21: C10 1.334, C12 1.498, H20 1.083
C26: C12 1.515, C13 1.500, C18 1.501, H19 1.082
C28: C9 1.332, C12 1.499, H25 1.084

Double bonds: C9=C28, C10=C21, O11=C16

SMILES: CC(=O)N[C@@H]1C=C[C@@H](C2CC2)C=C1

Atoms in the order of the SMILES: C8, C16, O11, N17, C1, C9, C28, C12, C26, C18, C13, C21, C10

atom x y z
H1 1.075 1.796 -0.089
C2 -0.033 -1.569 -0.564
C3 -1.274 0.697 -0.984
H4 1.886 -4.079 0.064
C5 -0.803 0.900 0.420
C6 -0.504 4.341 1.055
H7 0.326 -4.754 -0.405
C8 -0.601 -0.296 -0.475
H9 -1.529 0.825 1.226
C10 1.068 -3.997 -0.649
H11 -1.812 1.118 -1.813
H12 -0.854 5.335 1.181
C13 0.471 -2.668 -0.598
H14 1.456 -4.207 -1.643
C15 -0.096 3.215 0.913
H16 0.870 1.505 1.631
C17 0.354 1.836 0.728

Bonds of each atom but hydrogen, with their lengths:
C2: C8 1.397, C13 1.210
C3: C5 1.495, C8 1.303, H11 1.074
C5: C3 1.495, C8 1.507, H9 1.087, C17 1.520
C6: H12 1.061, C15 1.206
C8: C2 1.397, C3 1.303, C5 1.507
C10: H4 1.088, H7 1.088, C13 1.458, H14 1.088
C13: C2 1.210, C10 1.458
C15: C6 1.206, C17 1.462
C17: H1 1.090, C5 1.520, C15 1.462, H16 1.091

Double bond: C3=C8
Triple bonds: C2#C13, C6#C15

SMILES: C#CC[C@H]1C=C1C#CC

Atoms in the order of the SMILES: C6, C15, C17, C5, C3, C8, C2, C13, C10

atom x y z
C1 1.857 -0.208 -0.733
H2 3.210 -0.236 -2.550
H3 -0.027 1.639 -1.406
H4 -0.436 2.206 0.219
H5 -1.714 1.634 -0.865
H6 -0.797 -0.664 -0.771
N7 -1.686 -1.318 1.509
H8 1.249 0.567 1.125
C9 -0.683 1.480 -0.554
O10 -1.246 -2.232 0.856
C11 -0.487 0.074 -0.036
H12 0.996 -1.166 0.910
O13 -1.372 -0.010 1.107
C14 2.569 -0.218 -1.703
O15 -2.382 -1.347 2.482
C16 0.948 -0.201 0.410

Bonds of each atom but hydrogen, with their lengths:
C1: C14 1.203, C16 1.460
N7: O10 1.206, O13 1.404, O15 1.197
C9: H3 1.087, H4 1.089, H5 1.088, C11 1.511
O10: N7 1.206
C11: H6 1.087, C9 1.511, O13 1.448, C16 1.528
O13: N7 1.404, C11 1.448
C14: C1 1.203, H2 1.062
O15: N7 1.197
C16: C1 1.460, H8 1.092, C11 1.528, H12 1.088

Double bond: N7=O10
Triple bond: C1#C14

SMILES: C#CC[C@H](C)O[N+](=O)[O-]

Atoms in the order of the SMILES: C14, C1, C16, C11, C9, O13, N7, O10, O15

atom x y z
H1 1.211 -0.114 -2.358
H2 -1.183 0.380 0.597
C3 -0.292 0.906 0.945
H4 -0.765 -1.554 -2.828
H5 2.119 -1.015 -0.273
H6 -0.199 1.840 0.387
F7 -1.654 2.024 2.479
F8 -0.714 0.207 3.158
C9 -0.540 1.279 2.386
H10 -0.215 0.532 -1.563
N11 0.908 0.099 0.862
C12 -0.259 -1.608 -1.866
C13 0.482 -0.304 -1.568
H14 -1.006 -1.814 -1.100
H15 0.431 -2.450 -1.893
F16 0.460 1.993 2.900
C17 1.218 -0.403 -0.264

Bonds of each atom but hydrogen, with their lengths:
C3: H2 1.092, H6 1.092, C9 1.509, N11 1.448
F7: C9 1.343
F8: C9 1.332
C9: C3 1.509, F7 1.343, F8 1.332, F16 1.332
N11: C3 1.448, C17 1.271
C12: H4 1.088, C13 1.529, H14 1.090, H15 1.089
C13: H1 1.092, H10 1.088, C12 1.529, C17 1.501
F16: C9 1.332
C17: H5 1.089, N11 1.271, C13 1.501

Double bond: N11=C17

SMILES: CC/C=N\CC(F)(F)F

Atoms in the order of the SMILES: C12, C13, C17, N11, C3, C9, F16, F7, F8

atom x y z
H1 0.455 -2.276 1.443
H2 -0.624 2.505 1.104
O3 0.059 0.009 0.347
H4 1.104 1.074 -1.118
H5 -1.205 -2.265 0.863
O6 -0.870 1.818 -0.884
F7 0.517 3.539 -0.197
C8 -0.164 -2.324 0.551
O9 0.420 -1.219 -1.511
H10 0.010 -3.251 0.015
C11 -0.138 2.412 0.143
C12 0.294 1.148 -0.409
C13 0.141 -1.170 -0.347

Bonds of each atom but hydrogen, with their lengths:
O3: C12 1.387, C13 1.371
O6: C11 1.394, C12 1.425
F7: C11 1.347
C8: H1 1.087, H5 1.088, H10 1.085, C13 1.494
O9: C13 1.198
C11: H2 1.081, O6 1.394, F7 1.347, C12 1.445
C12: O3 1.387, H4 1.079, O6 1.425, C11 1.445
C13: O3 1.371, C8 1.494, O9 1.198

Double bond: O9=C13

SMILES: CC(=O)O[C@H]1O[C@@H]1F

Atoms in the order of the SMILES: C8, C13, O9, O3, C12, O6, C11, F7

atom x y z
H1 -0.222 -0.062 -3.042
C2 -0.225 -2.010 -2.175
C3 -1.092 0.297 0.045
H4 0.696 -3.667 -1.272
H5 -0.510 -2.564 -3.062
N6 -0.245 0.160 -0.989
H7 -1.240 1.040 1.916
H8 -1.726 -0.501 -2.248
O9 -2.253 -0.063 0.075
H10 1.970 2.207 2.920
C11 -0.642 -0.566 -2.171
C12 0.913 2.024 2.768
H13 0.732 -2.094 -0.301
C14 0.439 -2.621 -1.198
H15 0.376 2.972 2.801
N16 -0.556 0.940 1.186
H17 0.710 0.455 -0.839
H18 0.529 1.387 3.562
C19 0.721 1.383 1.419
O20 1.625 1.282 0.608

Bonds of each atom but hydrogen, with their lengths:
C2: H5 1.084, C11 1.503, C14 1.330
C3: N6 1.344, O9 1.216, N16 1.415
N6: C3 1.344, C11 1.443, H17 1.011
O9: C3 1.216
C11: H1 1.090, C2 1.503, N6 1.443, H8 1.089
C12: H10 1.083, H15 1.090, H18 1.088, C19 1.506
C14: C2 1.330, H4 1.080, H13 1.081
N16: C3 1.415, H7 1.005, C19 1.372
C19: C12 1.506, N16 1.372, O20 1.219
O20: C19 1.219

Double bonds: C2=C14, C3=O9, C19=O20

SMILES: C=CCNC(=O)NC(C)=O

Atoms in the order of the SMILES: C14, C2, C11, N6, C3, O9, N16, C19, C12, O20